## Calculated isomers (gas phase, 298.15 K)

### C16H24N2OS (±1.3 kJ/mol)

{"isomer": "CC(=O)N(C)C1([C@H](C)[C@H]2CCCc3sncc32)CCC1", "relative_enthalpy_kj_per_mol": 0}
{"isomer": "CC(=O)N(C)C1([C@H](C)[C@@H]2CCCc3sncc32)CCC1", "relative_enthalpy_kj_per_mol": 13}

### C4H9FN2O (±1.5 kJ/mol)

{"isomer": "C[C@H](N)C(=O)NCF", "relative_enthalpy_kj_per_mol": 0}
{"isomer": "NN1CCO[C@H](F)C1", "relative_enthalpy_kj_per_mol": 175}
{"isomer": "N[C@H]1CN(F)CCO1", "relative_enthalpy_kj_per_mol": 255}
{"isomer": "ON1CCN(F)CC1", "relative_enthalpy_kj_per_mol": 390}

### C10H12OS (±2 kJ/mol)

{"isomer": "CC(C)CC(=C=O)c1cccs1", "relative_enthalpy_kj_per_mol": 0}
{"isomer": "C=CCSCOc1ccccc1", "relative_enthalpy_kj_per_mol": 21}
{"isomer": "COc1c(S)cccc1C1CC1", "relative_enthalpy_kj_per_mol": 41}

### C9H18Si (±1.9 kJ/mol)

{"isomer": "C[Si](C)(C)C/C=C\\C1CC1", "relative_enthalpy_kj_per_mol": 0}
{"isomer": "C#CCCCC[Si](C)(C)C", "relative_enthalpy_kj_per_mol": 34}
{"isomer": "C1CC(C[SiH2]C2CCC2)C1", "relative_enthalpy_kj_per_mol": 130}

### C15H23N3OS (±1.3 kJ/mol)

{"isomer": "O[C@H](c1cnccn1)[C@]12CCSC[C@H]1CCCCNC2", "relative_enthalpy_kj_per_mol": 0}
{"isomer": "O[C@H](c1cnccn1)[C@@]12CCSC[C@H]1CCCCNC2", "relative_enthalpy_kj_per_mol": 8}
{"isomer": "O[C@H](c1cnccn1)[C@]12CCSC[C@@H]1CCCCNC2", "relative_enthalpy_kj_per_mol": 12}
{"isomer": "O[C@H](c1cnccn1)[C@@]12CCSC[C@@H]1CCCCNC2", "relative_enthalpy_kj_per_mol": 16}

### C9H19NO2 (±2 kJ/mol)

{"isomer": "CN(C)[C@H]1OCCCC[C@@H]1CO", "relative_enthalpy_kj_per_mol": 0}
{"isomer": "CC(C)(C)[C@H]1[C@H](O)CC[C@@H]1NO", "relative_enthalpy_kj_per_mol": 56}

### C8H10O (±0.8 kJ/mol)

{"isomer": "C#CC/C=C/C=C/CO", "relative_enthalpy_kj_per_mol": 0}
{"isomer": "C#CC/C=C/C=C\\CO", "relative_enthalpy_kj_per_mol": 6}
{"isomer": "C#CC/C=C\\C=C\\CO", "relative_enthalpy_kj_per_mol": 9}
{"isomer": "C#CC/C=C\\C=C/CO", "relative_enthalpy_kj_per_mol": 16}

### C10H20N2O2 (±3 kJ/mol)

{"isomer": "CNC1(NC)C[C@H]2[C@@H](O1)[C@H](O)C[C@@H]2C", "relative_enthalpy_kj_per_mol": 0}
{"isomer": "NC[C@H](CO)N1COC[C@H]2CCC[C@H]21", "relative_enthalpy_kj_per_mol": 53}
{"isomer": "CCO[C@H]1NN[C@H]2CC[C@@H](CCO)[C@H]21", "relative_enthalpy_kj_per_mol": 99}
{"isomer": "CC(C)[C@]1(CCO)CCN(/C=N/O)C1", "relative_enthalpy_kj_per_mol": 143}
{"isomer": "CCO[C@]1(CC)CCCN(/C=N/O)C1", "relative_enthalpy_kj_per_mol": 144}
{"isomer": "C[C@H](C[N+](=O)[O-])N1CCCCCCC1", "relative_enthalpy_kj_per_mol": 260}